Calculated conformers (gas phase, atoms numbered as in the SMILES, hydrogens last, from a machine-learned potential, ±0.1 kcal/mol):

**CSCCCCOC(C)=O**

conformer,shape,energy above the lowest (kcal/mol)
1,C1-S2-C3-C4 -63°; S2-C3-C4-C5 -55°; C3-C4-C5-C6 -63°; C4-C5-C6-O7 72°; C5-C6-O7-C8 81°,0.00
2,C1-S2-C3-C4 179°; S2-C3-C4-C5 59°; C3-C4-C5-C6 53°; C4-C5-C6-O7 57°; C5-C6-O7-C8 -179°,0.28
3,C1-S2-C3-C4 -71°; S2-C3-C4-C5 -179°; C3-C4-C5-C6 179°; C4-C5-C6-O7 60°; C5-C6-O7-C8 83°,0.39
4,C1-S2-C3-C4 62°; S2-C3-C4-C5 58°; C3-C4-C5-C6 175°; C4-C5-C6-O7 179°; C5-C6-O7-C8 -82°,0.41
5,C1-S2-C3-C4 71°; S2-C3-C4-C5 65°; C3-C4-C5-C6 -180°; C4-C5-C6-O7 178°; C5-C6-O7-C8 82°,0.44

**CSCCCCSC**

conformer,shape,energy above the lowest (kcal/mol)
1,C1-S2-C3-C4 -63°; S2-C3-C4-C5 -64°; C3-C4-C5-C6 158°; C4-C5-C6-S7 -64°; C5-C6-S7-C8 -63°,0.00
2,C1-S2-C3-C4 -62°; S2-C3-C4-C5 -53°; C3-C4-C5-C6 -54°; C4-C5-C6-S7 -53°; C5-C6-S7-C8 -62°,0.68
3,C1-S2-C3-C4 -64°; S2-C3-C4-C5 -54°; C3-C4-C5-C6 -53°; C4-C5-C6-S7 -58°; C5-C6-S7-C8 -179°,0.87
4,C1-S2-C3-C4 60°; S2-C3-C4-C5 52°; C3-C4-C5-C6 60°; C4-C5-C6-S7 177°; C5-C6-S7-C8 70°,1.19
5,C1-S2-C3-C4 -70°; S2-C3-C4-C5 -65°; C3-C4-C5-C6 178°; C4-C5-C6-S7 179°; C5-C6-S7-C8 69°,1.20

**ClCCCCCc1ccccc1**

conformer,shape,energy above the lowest (kcal/mol)
1,Cl1-C2-C3-C4 179°; C2-C3-C4-C5 -180°; C3-C4-C5-C6 178°; C4-C5-C6-C7 63°; C5-C6-C7-C8 72°,0.00
2,Cl1-C2-C3-C4 -65°; C2-C3-C4-C5 -177°; C3-C4-C5-C6 -179°; C4-C5-C6-C7 -180°; C5-C6-C7-C8 -88°,0.04
3,Cl1-C2-C3-C4 -59°; C2-C3-C4-C5 -58°; C3-C4-C5-C6 -176°; C4-C5-C6-C7 64°; C5-C6-C7-C8 73°,0.10
4,Cl1-C2-C3-C4 61°; C2-C3-C4-C5 59°; C3-C4-C5-C6 175°; C4-C5-C6-C7 -179°; C5-C6-C7-C8 90°,0.12
5,Cl1-C2-C3-C4 180°; C2-C3-C4-C5 175°; C3-C4-C5-C6 63°; C4-C5-C6-C7 59°; C5-C6-C7-C8 69°,0.14

**FC(F)(F)CCCCBr**

conformer,shape,energy above the lowest (kcal/mol)
1,F1-C2-C5-C6 59°; C2-C5-C6-C7 178°; C5-C6-C7-C8 -180°; C6-C7-C8-Br9 -67°,0.00
2,F1-C2-C5-C6 170°; C2-C5-C6-C7 63°; C5-C6-C7-C8 52°; C6-C7-C8-Br9 58°,0.14
3,F1-C2-C5-C6 -60°; C2-C5-C6-C7 -174°; C5-C6-C7-C8 -57°; C6-C7-C8-Br9 -59°,0.20
4,F1-C2-C5-C6 171°; C2-C5-C6-C7 65°; C5-C6-C7-C8 172°; C6-C7-C8-Br9 -67°,0.49
5,F1-C2-C5-C6 180°; C2-C5-C6-C7 175°; C5-C6-C7-C8 66°; C6-C7-C8-Br9 177°,0.89

**FC(F)(F)CCCCCc1ccccc1**

conformer,shape,energy above the lowest (kcal/mol)
1,F1-C2-C5-C6 -180°; C2-C5-C6-C7 178°; C5-C6-C7-C8 -179°; C6-C7-C8-C9 179°; C7-C8-C9-C10 63°,0.00
2,F1-C2-C5-C6 -61°; C2-C5-C6-C7 179°; C5-C6-C7-C8 175°; C6-C7-C8-C9 63°; C7-C8-C9-C10 59°,0.11
3,F1-C2-C5-C6 61°; C2-C5-C6-C7 179°; C5-C6-C7-C8 66°; C6-C7-C8-C9 175°; C7-C8-C9-C10 64°,0.52
4,F1-C2-C5-C6 -60°; C2-C5-C6-C7 176°; C5-C6-C7-C8 58°; C6-C7-C8-C9 59°; C7-C8-C9-C10 60°,0.64
5,F1-C2-C5-C6 -60°; C2-C5-C6-C7 -176°; C5-C6-C7-C8 -64°; C6-C7-C8-C9 -177°; C7-C8-C9-C10 64°,0.67

**FC(F)(F)CCCCS**

conformer,shape,energy above the lowest (kcal/mol)
1,F1-C2-C5-C6 60°; C2-C5-C6-C7 -179°; C5-C6-C7-C8 179°; C6-C7-C8-S9 178°; C7-C8-S9-H18 65°,0.00
2,F1-C2-C5-C6 -180°; C2-C5-C6-C7 180°; C5-C6-C7-C8 -177°; C6-C7-C8-S9 -68°; C7-C8-S9-H18 72°,0.04
3,F1-C2-C5-C6 61°; C2-C5-C6-C7 -173°; C5-C6-C7-C8 -60°; C6-C7-C8-S9 -58°; C7-C8-S9-H18 -62°,0.42
4,F1-C2-C5-C6 -60°; C2-C5-C6-C7 -175°; C5-C6-C7-C8 -60°; C6-C7-C8-S9 -63°; C7-C8-S9-H18 73°,0.42
5,F1-C2-C5-C6 171°; C2-C5-C6-C7 63°; C5-C6-C7-C8 54°; C6-C7-C8-S9 55°; C7-C8-S9-H18 60°,0.54